**Proton affinities (computed, isolated molecules, 298.15 K, machine-learned potential, ±0.6 kcal/mol)**

OCc1csc(Cc2ccccc2)n1:

| ion formed | atom | proton affinity (kcal/mol) |
| --- | --- | --- |
| OCc1csc(Cc2ccccc2)[nH+]1 | N | 229.0 |

CC(F)(F)c1cc(C=C(O)C#N)cc(C(=O)O)c1CCO:

| ion formed | atom | proton affinity (kcal/mol) |
| --- | --- | --- |
| CC(F)(F)c1cc(C=C(O)C#N)cc(C(O)=[OH+])c1CCO | O | 214.9 |
| CC(F)(F)c1cc(C=C(O)C#[NH+])cc(C(=O)O)c1CCO | N | 191.6 |
| CC(F)(F)c1cc(C=C([OH2+])C#N)cc(C(=O)O)c1CCO | O | 167.8 |

O=Cc1cc(-c2ccco2)[nH]n1:

| ion formed | atom | proton affinity (kcal/mol) |
| --- | --- | --- |
| O=Cc1cc(-c2ccco2)[nH][nH+]1 | N | 212.9 |
| [OH+]=Cc1cc(-c2ccco2)[nH]n1 | O | 204.2 |

Cc1nc(CN)co1:

| ion formed | atom | proton affinity (kcal/mol) |
| --- | --- | --- |
| Cc1[nH+]c(CN)co1 | N | 224.4 |
| Cc1nc(C[NH3+])co1 | N | 223.1 |

CC(=O)OC1C(=O)NC(=O)C1C(C)C:

| ion formed | atom | proton affinity (kcal/mol) |
| --- | --- | --- |
| CC(=O)OC1C(=[OH+])NC(=O)C1C(C)C | O | 206.2 |
| CC(=O)OC1C(=O)NC(=[OH+])C1C(C)C | O | 201.0 |
| CC(=O)[OH+]C1C(=O)NC(=O)C1C(C)C | O | 179.5 |

CN(C)C=CCCN:

| ion formed | atom | proton affinity (kcal/mol) |
| --- | --- | --- |
| C[NH+](C)C=CCCN | N | 236.7 |
| CN(C)C=CCC[NH3+] | N | 228.9 |